Reaction thermochemistry, computed (gas phase, 298.15 K, machine-learned potential, ±0.6 kcal/mol):

| reaction | reaction enthalpy (kcal/mol) | ΔG (kcal/mol) | log10 K |
| --- | --- | --- | --- |
| CCC(C)NC(C)=O + C ⇌ CC + CCC(C)NC=O | 8.7 | 8.5 | -6.2 |
| CCC(C)S + ClCl ⇌ CC(S)CCCl + Cl | -29.3 | -28.6 | 21.0 |
| CCC(C)S(C)(=O)=O + ClCl ⇌ CCC(CCl)S(C)(=O)=O + Cl | -27.3 | -26.3 | 19.3 |
| CCC(C)S(C)=O + ClCl ⇌ CCC(C)(Cl)S(C)=O + Cl | -31.5 | -30.4 | 22.3 |
| CCC(C)SC + OO ⇌ CCC(C)S(C)=O + O | -52.5 | -50.8 | 37.2 |
| CCC(C)[N+](=O)[O-] + C ⇌ CC + CC(C)[N+](=O)[O-] | 3.2 | 2.3 | -1.7 |
| CCC(C)[SiH3] + C ⇌ CCC + CC[SiH3] | 1.8 | 0.3 | -0.3 |
| CCC(C)c1ccc(C#N)cc1 + ClCl ⇌ CCC(C)c1ccc(C#N)cc1Cl + Cl | -27.9 | -27.1 | 19.9 |
| CCC(C)c1ccc(C)cc1 + ClCl ⇌ Cc1ccc(C(C)CCCl)cc1 + Cl | -29.7 | -28.8 | 21.1 |
| CCC(C)c1ccc(OC)cc1 + C ⇌ CC + CCCc1ccc(OC)cc1 | 4.1 | 2.9 | -2.2 |
| CCC(C)c1ccccc1 + ClCl ⇌ CC(Cl)C(C)c1ccccc1 + Cl | -31.5 | -30.8 | 22.5 |
| CCC(C)c1ccco1 + O[N+](=O)[O-] ⇌ CCC(C)c1cc([N+](=O)[O-])co1 + O | -28.1 | -26.6 | 19.5 |